Reaction thermochemistry (computed, gas phase, 298.15 K, ±0.7 kcal/mol)

reaction	type	heat of reaction (kcal/mol)	ΔG (kcal/mol)	log10 K
C#CC1CCCCC1C(C)C + chlorine, ClCl -> C#CC1CCCCC1C(C)(C)Cl + hydrogen chloride, Cl	chlorination of a saturated carbon	-31.4	-30.0	22.0
C#Cc1cccc(F)c1OC(C)=O + hydrogen, [H][H] -> C=Cc1cccc(F)c1OC(C)=O	hydrogenation of the C#C bond to C=C	-41.4	-32.6	23.9